**Computed geometry and vibrations of O=C(CCl)N(O)[C@@]1(F)C[C@@]2(F)C[C@@H](NOCCO)N[C@@H]2[C@H]1S, C11H18ClF2N3O4S (gas phase, Å, at the energy minimum)**

Frequencies (harmonic, cm-1): 17, 30, 37, 45, 46, 70, 90, 103, 115, 120, 128, 182, 187, 188, 204, 231, 234, 256, 288, 296, 306, 306, 328, 349, 372, 384, 392, 404, 422, 455, 465, 503, 554, 573, 575, 599, 612, 671, 685, 722, 748, 795, 808, 836, 854, 866, 875, 886, 905, 924, 931, 949, 961, 977, 1026, 1031, 1044, 1069, 1073, 1093, 1113, 1128, 1137, 1143, 1159, 1172, 1182, 1189, 1206, 1210, 1230, 1246, 1260, 1264, 1283, 1295, 1310, 1322, 1346, 1354, 1369, 1380, 1382, 1388, 1398, 1400, 1442, 1448, 1458, 1463, 1469, 1475, 1476, 1506, 1514, 1738, 2700, 3022, 3025, 3047, 3058, 3079, 3085, 3092, 3105, 3113, 3117, 3149, 3173, 3193, 3460, 3526, 3784, 3832
Zero-point energy: 195.3 kcal/mol
Entropy at 298.15 K (vibrations below 60 cm^-1 counted as 60): 662.5 J/(mol K)
Rotational constants (GHz): 0.407, 0.114, 0.103

40
O=C(CCl)N(O)[C@@]1(F)C[C@@]2(F)C[C@@H](NOCCO)N[C@@H]2[C@H]1S C11H18ClF2N3O4S
H -1.0608 2.9446 1.3107
H -0.6730 5.2561 -2.9635
S -1.5418 -2.3760 2.2687
F 2.4363 -0.4008 1.4698
H -1.7789 3.9572 -1.1510
H -2.3513 -4.9003 -0.2828
H 0.8476 -1.4200 -1.2298
H 2.4626 1.5519 -0.0586
O -0.3915 6.2311 -1.2181
C -0.1667 5.0847 -2.0156
N -0.5250 2.5415 0.5459
C 0.0782 -1.7714 1.7546
C 0.0998 -0.3587 1.2026
C 0.8301 -2.5714 0.6203
H -0.6756 -0.2744 0.4369
C 1.4318 -0.2762 0.4850
H -2.8203 -3.9624 -1.7361
O -0.0871 -4.7696 0.6400
C 0.6202 1.8642 1.1448
H 0.9409 1.2726 -0.9296
O -1.3170 -2.0923 -1.1343
H 0.6256 -5.3226 0.3025
C 1.4526 1.1611 0.0249
H 0.9005 4.9508 -2.2153
N 0.0399 -3.5781 -0.0794
H 1.2304 2.5582 1.7267
H 0.6713 0.7120 2.8229
H -2.2478 -1.6440 1.3988
C 1.4617 -1.5364 -0.3426
N 0.0502 0.8345 2.0322
C -1.0835 -3.2361 -0.7908
O 0.0109 3.6655 -0.1633
C -1.9990 -4.3794 -1.1664
F 1.8492 -3.2816 1.2093
H 0.7180 -1.8455 2.6337
C -0.7165 3.8371 -1.3723
H -0.0382 6.0354 -0.3471
H 2.4619 -1.8633 -0.6141
Cl -1.1628 -5.5654 -2.1994
H -0.5828 2.9673 -2.0206